# Electron affinities of radicals, calculated (isolated molecules, 298.15 K, ±0.02 eV)

| radical | anion | electron affinity (eV) |
| --- | --- | --- |
| CS[C](NCN)C(=O)O | CS[C-](NCN)C(=O)O | 1.750 |
| [NH]c1ccc(C(=O)O)s1 | [NH-]c1ccc(C(=O)O)s1 | 2.310 |
| Nc1ccc(C([O])=O)s1 | Nc1ccc(C(=O)[O-])s1 | 3.603 |